**Calculated electron affinities of radicals (isolated molecules, 298.15 K, ±0.7 kcal/mol)**

| radical | anion | electron affinity (kcal/mol) |
| --- | --- | --- |
| [CH2]C(=O)OC(c1ccccc1)c1ccc(F)cc1 | [CH2-]C(=O)OC(c1ccccc1)c1ccc(F)cc1 | 49.3 |